# Computed bond strengths (isolated molecules, 298.15 K, ±1.8 kJ/mol)

## CC#CC1CCC=CC1CC(=O)O

bond  radicals formed                                 bond dissociation enthalpy (kJ/mol)
C-C   [CH3] (methyl radical) + [C]#CC1CCC=CC1CC(=O)O  523.9
C-C   [C]#CC + O=C(O)CC1[CH]CCC=C1                    520.2
C-C   CC#CC1[CH]C=CCC1 + [CH2]C(=O)O                  300.2
C-C   [CH2]C1C=CCCC1C#CC + O=[C]O                     392.6
C-O   CC#CC1CCC=CC1C[C]=O + [OH] (hydroxyl radical)   457.7
C-H   [CH2]C#CC1CCC=CC1CC(=O)O + [H] (hydrogen atom)  380.2
C-H   CC#C[C]1CCC=CC1CC(=O)O + [H] (hydrogen atom)    366.4
C-H   CC#CC1[CH]CC=CC1CC(=O)O + [H] (hydrogen atom)   417.2
C-H   CC#CC1C[CH]C=CC1CC(=O)O + [H] (hydrogen atom)   354.8
C-H   CC#CC1CC[C]=CC1CC(=O)O + [H] (hydrogen atom)    458.4
C-H   CC#CC1CCC=[C]C1CC(=O)O + [H] (hydrogen atom)    458.4
C-H   CC#CC1CCC=C[C]1CC(=O)O + [H] (hydrogen atom)    350.7
C-H   CC#CC1CCC=CC1[CH]C(=O)O + [H] (hydrogen atom)   397.8
O-H   CC#CC1CCC=CC1CC([O])=O + [H] (hydrogen atom)    458.2

## CC(C)(O)CCN

bond  radicals formed                         bond dissociation enthalpy (kJ/mol)
C-C   [CH3] (methyl radical) + C[C](O)CCN     349.9
C-O   C[C](C)CCN + [OH] (hydroxyl radical)    413.7
C-C   C[C](C)O + [CH2]CN                      369.1
C-C   [CH2]C(C)(C)O + [CH2]N                  356.7
C-N   [CH2]CC(C)(C)O + [NH2] (amino radical)  366.8
C-H   [CH2]C(C)(O)CCN + [H] (hydrogen atom)   431.3
O-H   CC(C)([O])CCN + [H] (hydrogen atom)     452.2
C-H   CC(C)(O)[CH]CN + [H] (hydrogen atom)    421.5
C-H   CC(C)(O)C[CH]N + [H] (hydrogen atom)    384.9
N-H   CC(C)(O)CC[NH] + [H] (hydrogen atom)    420.0

## ClC1CC1 (chlorocyclopropane)

bond  radicals formed                   bond dissociation enthalpy (kJ/mol)
C-Cl  [Cl] (chlorine atom) + [CH]1CC1   383.8
C-H   Cl[C]1CC1 + [H] (hydrogen atom)   440.3
C-H   ClC1[CH]C1 + [H] (hydrogen atom)  452.5